**Geometry, computed (gas phase, Å, at the energy minimum)**

22
C10H11N
H -1.6330 -3.2034 -1.1733
H -2.2414 -1.2914 0.2371
H -0.4772 -2.0660 -1.2444
N -0.9163 -2.7414 -0.6308
C -0.4209 -1.4144 1.3674
H -2.0331 -2.8057 1.1155
C 0.3174 -0.3447 0.6096
C 0.3969 1.9124 -0.2863
C 1.5428 -0.6086 -0.0019
C -0.2452 0.9216 0.4603
H 3.1404 0.1545 -1.2152
C 2.1907 0.3722 -0.7474
C -0.1981 3.2066 -0.4264
H -1.1447 5.2562 -0.6501
C -0.7024 4.2970 -0.5460
C -1.5103 -2.0604 0.5159
H -1.1934 1.1499 0.9296
H -0.8799 -0.9824 2.2580
C 1.6244 1.6298 -0.8944
H 0.2760 -2.1891 1.6873
H 2.1209 2.3969 -1.4707
H 1.9865 -1.5894 0.1061

Structure: C#Cc1cccc(CCN)c1

24
C11H12S
S -1.5619 2.1118 1.6173
H 1.9630 -0.2778 0.3418
H 0.2531 2.8881 -0.6469
C -1.0596 -0.6409 -2.0245
H -1.9060 -0.7419 -2.6889
H -2.8362 0.1989 2.1204
H 1.7889 2.2439 -0.0757
C 2.1707 -3.7520 -0.0969
H -1.2901 1.4836 -1.8056
C 0.7681 -1.6335 -0.8075
C 0.2301 2.2098 1.3902
H -1.6000 -0.2150 0.9177
C -0.7088 0.6132 -1.5340
C 1.5303 -2.7829 -0.4254
H 2.7345 -4.6036 0.1920
C -0.3320 -1.7652 -1.6614
C 1.1135 -0.3699 -0.3229
C -1.7961 0.3363 1.8334
C 0.7069 2.0900 -0.0595
C 0.3758 0.7589 -0.6710
H -0.6019 -2.7430 -2.0329
H 0.5239 3.1795 1.7913
H -1.1582 -0.0319 2.6346
H 0.6922 1.4436 2.0147

Structure: C#Cc1cccc(CCSC)c1

25
C11H12O2
C 1.1973 1.7752 -0.2397
H 2.9167 4.7413 0.3982
C -2.6243 -0.6642 0.2401
C 2.2607 2.7543 0.1439
C 0.0614 -1.3408 0.0506
H 0.3288 2.3061 -0.6341
H -3.6674 -0.3935 0.3198
C -0.2876 -0.0927 0.5560
C -2.2681 -1.9089 -0.2630
O -1.4991 -4.3632 -1.2264
H -3.0213 -2.6144 -0.5788
C -0.9186 -2.2446 -0.3551
C 2.1195 4.0780 0.0966
O 0.6772 -3.9023 -0.9875
H 1.5617 1.1207 -1.0360
H 0.3948 1.5461 1.7446
H 1.6416 0.3771 1.3398
H -1.9286 1.1985 1.0425
C 0.7685 0.9019 0.9472
H 1.0998 -1.6342 -0.0313
H 1.1997 4.5302 -0.2509
H -1.0942 -5.1791 -1.5448
C -1.6422 0.2327 0.6452
C -0.4730 -3.5592 -0.8765
H 3.1967 2.3350 0.4994

Structure: C=CCCc1cccc(C(=O)O)c1